# Calculated conformers (isolated molecules, atoms numbered as in the SMILES, hydrogens last, from a machine-learned potential, ±0.4 kJ/mol)

## O=N[C@@H](Br)CC1CC1

conformer: shape | relative energy (kJ/mol)
1: O1-N2-C3-Br4 -2°; N2-C3-C5-C6 -65°; C3-C5-C6-C7 84° | 0.00
2: O1-N2-C3-Br4 113°; N2-C3-C5-C6 68°; C3-C5-C6-C7 81° | 1.42
3: O1-N2-C3-Br4 117°; N2-C3-C5-C6 177°; C3-C5-C6-C7 163° | 4.87
4: O1-N2-C3-Br4 -117°; N2-C3-C5-C6 173°; C3-C5-C6-C7 -150° | 5.08
5: O1-N2-C3-Br4 -112°; N2-C3-C5-C6 70°; C3-C5-C6-C7 149° | 5.29

## CS(=O)(=O)[C@@H](O)[C@@H](O)Cc1ccc(C#N)cc1

1: C1-S2-C5-O6 73°; S2-C5-O6-H22 45°; S2-C5-C7-O8 70°; C5-C7-O8-H24 -59°; C5-C7-C9-C10 -56°; hydrogen bond O6-H···O4 2.21 Å; hydrogen bond O8-H···O3 1.98 Å | 0.00
2: C1-S2-C5-O6 41°; S2-C5-O6-H22 92°; S2-C5-C7-O8 -75°; C5-C7-O8-H24 64°; C5-C7-C9-C10 169°; hydrogen bond O6-H···O8 2.08 Å; hydrogen bond O8-H···O3 2.03 Å | 2.03
3: C1-S2-C5-O6 -61°; S2-C5-O6-H22 -57°; S2-C5-C7-O8 63°; C5-C7-O8-H24 -43°; C5-C7-C9-C10 -54°; hydrogen bond O8-H···O3 1.97 Å | 3.76
4: C1-S2-C5-O6 -68°; S2-C5-O6-H22 -47°; S2-C5-C7-O8 -64°; C5-C7-O8-H24 -56°; C5-C7-C9-C10 67°; hydrogen bond O6-H···O3 2.26 Å | 5.43
5: C1-S2-C5-O6 69°; S2-C5-O6-H22 55°; S2-C5-C7-O8 76°; C5-C7-O8-H24 -61°; C5-C7-C9-C10 84°; hydrogen bond O8-H···O4 2.02 Å | 8.61

## CS(=O)(=O)[C@@H](O)[C@H](O)Cc1ccc(C#N)cc1

1: C1-S2-C5-O6 47°; S2-C5-O6-H22 88°; S2-C5-C7-O8 -79°; C5-C7-O8-H24 68°; C5-C7-C9-C10 -177°; hydrogen bond O6-H···O8 2.07 Å; hydrogen bond O8-H···O4 2.07 Å | 0.00
2: C1-S2-C5-O6 46°; S2-C5-O6-H22 94°; S2-C5-C7-O8 -81°; C5-C7-O8-H24 67°; C5-C7-C9-C10 55°; hydrogen bond O6-H···O8 2.06 Å; hydrogen bond O8-H···O4 2.06 Å | 2.42
3: C1-S2-C5-O6 71°; S2-C5-O6-H22 64°; S2-C5-C7-O8 71°; C5-C7-O8-H24 -60°; C5-C7-C9-C10 -67°; hydrogen bond O8-H···O3 2.03 Å | 8.69
4: C1-S2-C5-O6 -69°; S2-C5-O6-H22 -46°; S2-C5-C7-O8 -75°; C5-C7-O8-H24 -49°; C5-C7-C9-C10 -175° | 13.31
5: C1-S2-C5-O6 160°; S2-C5-O6-H22 86°; S2-C5-C7-O8 -74°; C5-C7-O8-H24 65°; C5-C7-C9-C10 -66°; hydrogen bond O6-H···O8 2.14 Å; hydrogen bond O8-H···O4 1.98 Å | 14.50